**Conformers, calculated (isolated molecules, atoms numbered as in the SMILES, hydrogens last, ±0.1 kcal/mol)**

O[C@@H]1CC[C@@H]2CCCO[C@]2(Br)[C@@H]2NCCC[C@]12Oc1ccc[nH]1:

| conformer | shape | energy above the lowest (kcal/mol) |
| --- | --- | --- |
| 1 | H24-O1-C2-C3 175°; C16-C17-O18-C19 172°; C17-O18-C19-C20 100°; hydrogen bond N23-H···N13 2.07 Å | 0.00 |
| 2 | H24-O1-C2-C3 76°; C16-C17-O18-C19 30°; C17-O18-C19-C20 -128°; hydrogen bond O1-H···O9 1.96 Å; hydrogen bond N23-H···N13 1.99 Å | 0.27 |
| 3 | H24-O1-C2-C3 178°; C16-C17-O18-C19 168°; C17-O18-C19-C20 95°; hydrogen bond N23-H···N13 2.15 Å | 0.48 |
| 4 | H24-O1-C2-C3 -165°; C16-C17-O18-C19 162°; C17-O18-C19-C20 98°; hydrogen bond N23-H···N13 2.17 Å | 0.66 |
| 5 | H24-O1-C2-C3 87°; C16-C17-O18-C19 -43°; C17-O18-C19-C20 -78°; hydrogen bond O1-H···N13 1.89 Å; hydrogen bond N13-H···O9 2.04 Å | 1.01 |

Oc1cc(Cl)ccn1:

| conformer | shape | energy above the lowest (kcal/mol) |
| --- | --- | --- |
| 1 | H9-O1-C2-C3 -180° | 0.00 |
| 2 | H9-O1-C2-C3 0° | 4.97 |